Calculated bond lengths and angles (isolated molecules, atoms numbered as in the SMILES, hydrogens last)

**CP(C)CC(=C=O)C1CC1**

bond	length (Å)
C1-P2	1.835
P2-C3	1.837
P2-C4	1.854
C4-C5	1.507
C5=C6	1.316
C6=O7	1.167
C5-C8	1.489
C8-C9	1.508
C9-C10	1.503
C10-C8	1.502

angle	value (degrees)
C1-P2-C3	99.4
C1-P2-C4	98.5
C3-P2-C4	98.2
P2-C4-C5	111.8
C4-C5-C6	120.6
C4-C5-C8	120.5
C6-C5-C8	118.9
C5-C6-O7	178.7
C5-C8-C9	118.7
C5-C8-C10	120.3
C9-C8-C10	59.9
C8-C9-C10	59.8
C9-C10-C8	60.2

**CP(C)CC(=C=O)c1ccco1**

bond	length (Å)
C1-P2	1.837
P2-C3	1.835
P2-C4	1.858
C4-C5	1.508
C5=C6	1.323
C6=O7	1.162
C5-C8	1.450
C8:C9	1.360
C9:C10	1.434
C10:C11	1.352
C11:O12	1.366
O12:C8	1.362

angle	value (degrees)
C1-P2-C3	99.4
C1-P2-C4	97.4
C3-P2-C4	98.2
P2-C4-C5	113.1
C4-C5-C6	119.2
C4-C5-C8	121.1
C6-C5-C8	119.7
C5-C6-O7	178.2
C5-C8-C9	132.4
C5-C8-O12	117.1
C9-C8-O12	110.5
C8-C9-C10	105.9
C9-C10-C11	106.4
C10-C11-O12	110.4